# Calculated conformers (gas phase, atoms numbered as in the SMILES, hydrogens last, machine-learned potential, ±0.1 kcal/mol)

## CC(C)COC(=O)NCC=O

conformer,shape,energy above the lowest (kcal/mol)
1,C1-C2-C4-O5 -179°; C2-C4-O5-C6 83°; C4-O5-C6-O7 2°; O5-C6-N8-C9 -178°; C6-N8-C9-C10 179°,0.00
2,C1-C2-C4-O5 -62°; C2-C4-O5-C6 179°; C4-O5-C6-O7 0°; O5-C6-N8-C9 -180°; C6-N8-C9-C10 180°,0.22
3,C1-C2-C4-O5 63°; C2-C4-O5-C6 -180°; C4-O5-C6-O7 0°; O5-C6-N8-C9 176°; C6-N8-C9-C10 -170°,0.54
4,C1-C2-C4-O5 63°; C2-C4-O5-C6 -104°; C4-O5-C6-O7 -3°; O5-C6-N8-C9 177°; C6-N8-C9-C10 -176°,0.61
5,C1-C2-C4-O5 178°; C2-C4-O5-C6 -83°; C4-O5-C6-O7 -2°; O5-C6-N8-C9 -165°; C6-N8-C9-C10 90°,0.75

## CC[C@H](c1cnc([C@H](C)S)n1C(=O)O)[C@H]1NOC[C@H]1B(O)O

conformer,shape,energy above the lowest (kcal/mol)
1,C1-C2-C3-C4 -174°; C2-C3-C4-C5 -80°; N6-C7-C8-C9 20°; C7-C8-S10-H34 -86°; C7-N11-C12-O13 -26°,0.00
2,C1-C2-C3-C4 54°; C2-C3-C4-C5 -86°; N6-C7-C8-C9 20°; C7-C8-S10-H34 -87°; C7-N11-C12-O13 -25°,1.17
3,C1-C2-C3-C4 -72°; C2-C3-C4-C5 -22°; N6-C7-C8-C9 14°; C7-C8-S10-H34 69°; C7-N11-C12-O13 -166°,2.58
4,C1-C2-C3-C4 64°; C2-C3-C4-C5 -74°; N6-C7-C8-C9 22°; C7-C8-S10-H34 -163°; C7-N11-C12-O13 144°,5.50
5,C1-C2-C3-C4 -69°; C2-C3-C4-C5 -39°; N6-C7-C8-C9 85°; C7-C8-S10-H34 45°; C7-N11-C12-O13 21°,7.95

## CC[C@H](c1cnc([C@H](C)S)n1C(=O)O)[C@H]1NOC[C@@H]1B(O)O

conformer,shape,energy above the lowest (kcal/mol)
1,C1-C2-C3-C4 64°; C2-C3-C4-C5 -58°; N6-C7-C8-C9 19°; C7-C8-S10-H34 67°; C7-N11-C12-O13 30°,0.00
2,C1-C2-C3-C4 -68°; C2-C3-C4-C5 -40°; N6-C7-C8-C9 26°; C7-C8-S10-H34 -64°; C7-N11-C12-O13 143°,2.38
3,C1-C2-C3-C4 -67°; C2-C3-C4-C5 -32°; N6-C7-C8-C9 -105°; C7-C8-S10-H34 -67°; C7-N11-C12-O13 136°,3.38
4,C1-C2-C3-C4 -53°; C2-C3-C4-C5 121°; N6-C7-C8-C9 -103°; C7-C8-S10-H34 -63°; C7-N11-C12-O13 142°,5.72
5,C1-C2-C3-C4 -157°; C2-C3-C4-C5 -23°; N6-C7-C8-C9 -105°; C7-C8-S10-H34 86°; C7-N11-C12-O13 -39°,7.92

## CC[C@H](c1cnc([C@H](C)S)n1C(=O)O)[C@@H]1NOC[C@H]1B(O)O

conformer,shape,energy above the lowest (kcal/mol)
1,C1-C2-C3-C4 -64°; C2-C3-C4-C5 -47°; N6-C7-C8-C9 25°; C7-C8-S10-H34 75°; C7-N11-C12-O13 -4°,0.00
2,C1-C2-C3-C4 -147°; C2-C3-C4-C5 -89°; N6-C7-C8-C9 21°; C7-C8-S10-H34 -77°; C7-N11-C12-O13 -22°,0.97
3,C1-C2-C3-C4 -66°; C2-C3-C4-C5 -54°; N6-C7-C8-C9 79°; C7-C8-S10-H34 52°; C7-N11-C12-O13 -162°,1.44
4,C1-C2-C3-C4 -72°; C2-C3-C4-C5 -16°; N6-C7-C8-C9 23°; C7-C8-S10-H34 44°; C7-N11-C12-O13 142°,4.91

## CP(C)C[C@](C)(C=O)C1CCCCC1

conformer,shape,energy above the lowest (kcal/mol)
1,C1-P2-C4-C5 165°; P2-C4-C5-C6 180°; C4-C5-C7-O8 103°; C4-C5-C9-C10 179°; C5 on C9 equatorial,0.00
2,C1-P2-C4-C5 162°; P2-C4-C5-C6 49°; C4-C5-C7-O8 -14°; C4-C5-C9-C10 -73°; C5 on C9 equatorial,0.13
3,C1-P2-C4-C5 75°; P2-C4-C5-C6 32°; C4-C5-C7-O8 -13°; C4-C5-C9-C10 -73°; C5 on C9 equatorial,0.38
4,C1-P2-C4-C5 166°; P2-C4-C5-C6 63°; C4-C5-C7-O8 132°; C4-C5-C9-C10 174°; C5 on C9 equatorial,0.44
5,C1-P2-C4-C5 172°; P2-C4-C5-C6 37°; C4-C5-C7-O8 -28°; C4-C5-C9-C10 177°; C5 on C9 equatorial,1.44

## O=S(=O)(c1ccccc1)[C@H]1CCCCO1

conformer,shape,energy above the lowest (kcal/mol)
1,O1-S2-C4-C5 -158°; O1-S2-C10-C11 69°; S2 on C10 equatorial,0.00
2,O1-S2-C4-C5 -146°; O1-S2-C10-C11 -179°; S2 on C10 equatorial,0.24
3,O1-S2-C4-C5 145°; O1-S2-C10-C11 180°; S2 on C10 axial,2.20
4,O1-S2-C4-C5 -161°; O1-S2-C10-C11 63°,2.37
5,O1-S2-C4-C5 -166°; O1-S2-C10-C11 -48°; S2 on C10 equatorial,3.01